**Calculated tautomeric equilibria (isolated molecules, 298.15 K, ±1.9 kJ/mol)**

tautomer A                   tautomer B                      ΔH (A to B) (kJ/mol)  ΔG (A to B) (kJ/mol)  B at equilibrium (%)
O=C(O)c1cc(NO)no1            O=NC1=CC(=C(O)O)ON1             226.4                 224.2                 <1
O=C(O)c1cc(NO)no1            O=NC1=NOC(=C(O)O)C1             193.3                 190.3                 <1
O=C(O)c1cc(NO)no1            O=NC1=CC(C(=O)O)ON1             159.7                 160.0                 <1
O=C(O)c1cc(NO)no1            O=C(O)c1cc(=NO)[nH]o1           41.6                  42.8                  <1
CCc1cc(C(N)=O)no1            CCc1cc(C(=N)O)no1               56.4                  58.4                  <1
CC(=O)c1nnco1                C=C(O)c1nnco1                   30.4                  34.6                  <1
COc1nc(C(C)C)cc(C(C)(C)C)n1  COC1=NC(C(C)(C)C)=CC(=C(C)C)N1  69.1                  63.9                  <1
COc1nc(C(C)C)cc(C(C)(C)C)n1  COC1=NC(=C(C)C)C=C(C(C)(C)C)N1  75.9                  70.5                  <1
CC(=O)C(N)C(=O)OCc1ccccc1    CC(=O)C(=N)C(O)OCc1ccccc1       82.2                  82.7                  <1
CC(=O)C(N)C(=O)OCc1ccccc1    CC(O)C(=N)C(=O)OCc1ccccc1       28.8                  31.6                  <1
CC(=O)C(N)C(=O)OCc1ccccc1    C=C(O)C(N)=C(O)OCc1ccccc1       126.0                 130.9                 <1
CC(=O)c1ccnc2c1CCCC2O        C=C(O)c1ccnc2c1CCCC2O           44.0                  44.7                  <1
O=CCCC(=O)O                  O=CCC=C(O)O                     98.5                  99.6                  <1
O=CCCC(=O)O                  O=C(O)CC=CO                     31.2                  33.9                  <1
O=CCCC(=O)O                  OC=CC=C(O)O                     119.7                 122.2                 <1